## Effects of one substituent (computed, gas phase, 298.15 K, machine-learned potential, ±0.6 kcal/mol)

### Bond dissociation enthalpy

substituent: molecule, product, bond dissociation enthalpy (kcal/mol)
isopropyl: CC(C)CC(=O)c1cccc(C2CC2)c1, CC(C)[CH]C(=O)c1cccc(C2CC2)c1 + [H], 92.1
acetyl: CC(=O)CC(=O)c1cccc(C2CC2)c1, CC(=O)[CH]C(=O)c1cccc(C2CC2)c1 + [H], 91.8
hydroxy: O=C(CO)c1cccc(C2CC2)c1, O=C([CH]O)c1cccc(C2CC2)c1 + [H], 80.6
formyl: O=CCC(=O)c1cccc(C2CC2)c1, O=C[CH]C(=O)c1cccc(C2CC2)c1 + [H], 89.7
tert-butyl: CC(C)(C)CC(=O)c1cccc(C2CC2)c1, CC(C)(C)[CH]C(=O)c1cccc(C2CC2)c1 + [H], 92.4

substituent: molecule, product, bond dissociation enthalpy (kcal/mol)
trifluoromethyl: CC(C)c1ccc2cc(C(F)(F)F)oc2c1, CC(C)c1c[c]c2cc(C(F)(F)F)oc2c1 + [H], 113.6
mercapto: CC(C)c1ccc2cc(S)oc2c1, CC(C)c1c[c]c2cc(S)oc2c1 + [H], 113.3
formyl: CC(C)c1ccc2cc(C=O)oc2c1, CC(C)c1c[c]c2cc(C=O)oc2c1 + [H], 113.6
ethynyl: C#Cc1cc2ccc(C(C)C)cc2o1, C#Cc1cc2[c]cc(C(C)C)cc2o1 + [H], 113.3
methoxycarbonyl: COC(=O)c1cc2ccc(C(C)C)cc2o1, COC(=O)c1cc2[c]cc(C(C)C)cc2o1 + [H], 113.5

### Deprotonation enthalpy

substituent: molecule, product, deprotonation enthalpy (kcal/mol)
formyl: CC(=O)Oc1ccc2nc(C=O)[nH]c2c1, CC(=O)Oc1ccc2nc(C=O)[n-]c2c1, 330.3
trifluoromethyl: CC(=O)Oc1ccc2nc(C(F)(F)F)[nH]c2c1, CC(=O)Oc1ccc2nc(C(F)(F)F)[n-]c2c1, 324.4
ethyl: CCc1nc2ccc(OC(C)=O)cc2[nH]1, CCc1nc2ccc(OC(C)=O)cc2[n-]1, 336.0
ethynyl: C#Cc1nc2ccc(OC(C)=O)cc2[nH]1, C#Cc1nc2ccc(OC(C)=O)cc2[n-]1, 330.7
vinyl: C=Cc1nc2ccc(OC(C)=O)cc2[nH]1, C=Cc1nc2ccc(OC(C)=O)cc2[n-]1, 333.4